Computed geometry (isolated molecules, Å, at the energy minimum):

C1CC[C@]23NCN[C@H]2NCC[C@@H]3C1, C10H19N3:

32
C1CC[C@]23NCN[C@H]2NCC[C@@H]3C1
C 2.31 1.26 0.42
C 2.38 0.16 -0.64
C 1.00 -0.09 -1.22
C -0.05 -0.47 -0.16
N 0.10 -1.84 0.36
C -0.49 -2.70 -0.67
N -1.65 -1.96 -1.15
C -1.45 -0.55 -0.82
N -2.52 -0.07 0.03
C -2.34 1.36 0.30
C -0.87 1.77 0.58
C -0.07 0.54 1.00
C 1.33 0.85 1.52
H 1.98 2.19 -0.05
H 3.29 1.45 0.84
H 3.08 0.43 -1.43
H 2.77 -0.76 -0.18
H 0.67 0.82 -1.73
H 1.03 -0.88 -1.99
H 1.08 -2.07 0.52
H 0.20 -2.88 -1.51
H -0.78 -3.66 -0.26
H -2.50 -2.28 -0.71
H -1.47 0.06 -1.72
H -2.47 -0.58 0.91
H -2.73 1.92 -0.55
H -2.97 1.61 1.16
H -0.83 2.53 1.36
H -0.43 2.21 -0.32
H -0.61 0.05 1.81
H 1.73 -0.04 2.02
H 1.27 1.63 2.28

Rotational constants (GHz): 1.158, 0.849, 0.593

C1CC[C@]23NCN[C@@H]2NCC[C@H]3C1, C10H19N3:

32
C1CC[C@]23NCN[C@@H]2NCC[C@H]3C1
C 0.59 -0.55 -2.60
C 1.61 0.31 -1.85
C 1.58 0.16 -0.32
C 0.14 0.35 0.16
N -0.27 1.75 -0.01
C 0.22 2.43 1.25
N 0.62 1.38 2.22
C -0.15 0.28 1.66
N -0.02 -1.06 2.15
C -1.24 -1.79 1.69
C -1.82 -1.23 0.36
C -0.65 -0.79 -0.51
C -0.82 -0.50 -1.99
H 0.57 -0.26 -3.65
H 0.92 -1.59 -2.57
H 2.61 0.09 -2.22
H 1.43 1.36 -2.10
H 2.25 0.91 0.12
H 1.95 -0.83 -0.02
H 0.17 2.17 -0.81
H 1.06 3.09 1.05
H -0.59 3.00 1.67
H 1.61 1.18 2.10
H -1.18 0.62 1.76
H -0.02 -1.05 3.16
H -0.96 -2.84 1.53
H -2.02 -1.77 2.45
H -2.51 -0.41 0.55
H -2.38 -2.02 -0.13
H 0.04 -1.64 -0.46
H -1.28 0.48 -2.14
H -1.46 -1.24 -2.47

Rotational constants (GHz): 1.108, 0.860, 0.614

C1CC[C@]23NCNC[C@H]2C[C@@H]3C1, C10H18N2:

30
C1CC[C@]23NCNC[C@H]2C[C@@H]3C1
C -2.51 1.07 0.65
C -2.30 0.40 -0.70
C -0.88 0.66 -1.20
C 0.20 0.33 -0.18
N 1.49 0.94 -0.51
C 2.27 0.17 -1.48
N 2.70 -1.09 -0.91
C 1.54 -1.90 -0.56
C 0.47 -1.14 0.23
C 0.73 -0.64 1.66
C -0.11 0.62 1.32
C -1.58 0.45 1.69
H -3.55 0.96 0.97
H -2.32 2.14 0.56
H -3.02 0.76 -1.43
H -2.47 -0.68 -0.59
H -0.80 1.72 -1.45
H -0.69 0.11 -2.13
H 1.36 1.89 -0.83
H 3.14 0.76 -1.76
H 1.71 -0.07 -2.39
H 3.24 -0.89 -0.08
H 1.87 -2.77 0.00
H 1.10 -2.26 -1.49
H -0.46 -1.70 0.20
H 0.37 -1.26 2.48
H 1.78 -0.39 1.82
H 0.28 1.58 1.66
H -1.75 0.88 2.68
H -1.82 -0.61 1.77

Rotational constants (GHz): 1.809, 0.761, 0.675

C1CC[C@]23NCNC[C@H]2NCOC[C@H]3C1, C11H21N3O:

36
C1CC[C@]23NCNC[C@H]2NCOC[C@H]3C1
C -1.96 2.12 -1.08
C -0.53 2.15 -1.61
C 0.09 0.75 -1.62
C 0.06 0.09 -0.23
N 0.79 0.94 0.74
C 2.21 1.00 0.47
N 2.84 -0.33 0.43
C 2.21 -1.17 -0.58
C 0.73 -1.31 -0.24
N 0.62 -1.87 1.10
C -0.42 -2.81 1.35
O -1.69 -2.22 1.12
C -1.77 -0.83 1.40
C -1.43 0.00 0.17
C -2.05 1.40 0.26
H -2.35 3.13 -1.00
H -2.59 1.59 -1.81
H 0.08 2.79 -0.97
H -0.50 2.57 -2.61
H 1.11 0.81 -2.01
H -0.46 0.10 -2.30
H 0.68 0.50 1.64
H 2.36 1.54 -0.47
H 2.69 1.57 1.27
H 3.83 -0.24 0.25
H 2.68 -2.16 -0.56
H 2.33 -0.78 -1.60
H 0.24 -1.95 -0.97
H 1.50 -2.08 1.53
H -0.41 -3.69 0.69
H -0.32 -3.14 2.38
H -1.18 -0.56 2.28
H -2.82 -0.66 1.64
H -1.92 -0.52 -0.66
H -1.53 1.98 1.02
H -3.09 1.31 0.56

Rotational constants (GHz): 0.792, 0.677, 0.437

C1CC[C@]23NCNC[C@H]2NCOC[C@@H]3C1, C11H21N3O:

36
C1CC[C@]23NCNC[C@H]2NCOC[C@@H]3C1
C 0.76 -2.50 -1.32
C 1.81 -1.39 -1.28
C 1.56 -0.46 -0.10
C 0.17 0.17 -0.12
N -0.00 0.93 -1.38
C 0.64 2.22 -1.41
N 0.19 3.05 -0.30
C 0.65 2.44 0.94
C -0.01 1.08 1.14
N -1.40 1.23 1.53
C -1.90 0.14 2.35
O -1.12 -1.03 2.30
C -1.14 -1.74 1.08
C -0.91 -0.93 -0.20
C -0.65 -1.91 -1.35
H 0.91 -3.13 -2.20
H 0.88 -3.14 -0.45
H 1.77 -0.82 -2.20
H 2.81 -1.83 -1.20
H 1.66 -1.02 0.84
H 2.33 0.32 -0.07
H -1.00 1.09 -1.53
H 0.40 2.71 -2.35
H 1.73 2.06 -1.38
H 0.56 3.99 -0.39
H 0.36 3.07 1.79
H 1.74 2.32 0.95
H 0.50 0.59 1.97
H -1.99 1.39 0.72
H -1.86 0.42 3.40
H -2.94 -0.06 2.08
H -0.37 -2.50 1.19
H -2.11 -2.26 0.97
H -1.86 -0.42 -0.42
H -0.78 -1.38 -2.30
H -1.39 -2.70 -1.32

Rotational constants (GHz): 0.786, 0.685, 0.443

C1CC[C@]23NCOC[C@@H]2NCC[C@H]3C1, C11H20N2O:

34
C1CC[C@]23NCOC[C@@H]2NCC[C@H]3C1
C 1.49 -1.89 -1.52
C 1.53 -0.43 -1.98
C 1.24 0.59 -0.86
C -0.08 0.22 -0.16
N -1.15 0.27 -1.17
C -1.40 1.64 -1.57
O -1.64 2.58 -0.52
C -0.64 2.55 0.50
C -0.54 1.12 0.99
N 0.24 0.83 2.17
C -0.27 -0.43 2.76
C -0.70 -1.42 1.65
C 0.18 -1.18 0.43
C 0.26 -2.22 -0.67
H 2.37 -2.10 -0.91
H 1.54 -2.54 -2.39
H 0.78 -0.28 -2.76
H 2.50 -0.21 -2.41
H 2.03 0.57 -0.10
H 1.24 1.59 -1.28
H -2.00 -0.11 -0.77
H -0.55 1.99 -2.17
H -2.29 1.68 -2.19
H -0.99 3.22 1.28
H 0.32 2.93 0.13
H -1.60 0.85 1.16
H 0.15 1.58 2.85
H -1.13 -0.24 3.42
H 0.52 -0.87 3.35
H -1.76 -1.31 1.41
H -0.57 -2.44 2.02
H 1.19 -1.12 0.84
H 0.36 -3.22 -0.25
H -0.65 -2.21 -1.28

Rotational constants (GHz): 0.921, 0.755, 0.522